## Interaction energies (calculated, gas phase, molecules kept rigid in the shapes that they have in contact, zero with the same shapes far apart, ±0.4 kJ/mol)

### CC(=O)NCO and CCl, H···Cl

{"distance_angstrom": 2.14, "interaction_energy_kj_per_mol": -11.8}
{"distance_angstrom": 2.34, "interaction_energy_kj_per_mol": -22.4}
{"distance_angstrom": 2.54, "interaction_energy_kj_per_mol": -24.8}
{"distance_angstrom": 2.74, "interaction_energy_kj_per_mol": -23.4}
{"distance_angstrom": 2.94, "interaction_energy_kj_per_mol": -20.7}
{"distance_angstrom": 3.24, "interaction_energy_kj_per_mol": -16.1}
{"distance_angstrom": 3.54, "interaction_energy_kj_per_mol": -12.3}
{"distance_angstrom": 4.04, "interaction_energy_kj_per_mol": -7.8}
{"distance_angstrom": 4.54, "interaction_energy_kj_per_mol": -5.1}
{"distance_angstrom": 5.54, "interaction_energy_kj_per_mol": -2.5}
{"distance_angstrom": 6.54, "interaction_energy_kj_per_mol": -1.4}
{"distance_angstrom": 8.54, "interaction_energy_kj_per_mol": -0.6}

### C/N=C(/C)OC and ClC(Cl)Cl, N···H

{"distance_angstrom": 1.66, "interaction_energy_kj_per_mol": -13.5}
{"distance_angstrom": 1.86, "interaction_energy_kj_per_mol": -28.0}
{"distance_angstrom": 2.06, "interaction_energy_kj_per_mol": -31.2}
{"distance_angstrom": 2.26, "interaction_energy_kj_per_mol": -29.5}
{"distance_angstrom": 2.46, "interaction_energy_kj_per_mol": -25.8}
{"distance_angstrom": 2.76, "interaction_energy_kj_per_mol": -19.9}
{"distance_angstrom": 3.06, "interaction_energy_kj_per_mol": -14.9}
{"distance_angstrom": 3.56, "interaction_energy_kj_per_mol": -9.2}
{"distance_angstrom": 4.06, "interaction_energy_kj_per_mol": -5.8}
{"distance_angstrom": 5.06, "interaction_energy_kj_per_mol": -2.7}
{"distance_angstrom": 6.06, "interaction_energy_kj_per_mol": -1.4}
{"distance_angstrom": 8.06, "interaction_energy_kj_per_mol": -0.5}

### [OH3+] and CC(C)C, H···C

{"distance_angstrom": 1.71, "interaction_energy_kj_per_mol": -39.4}
{"distance_angstrom": 1.91, "interaction_energy_kj_per_mol": -66.0}
{"distance_angstrom": 2.11, "interaction_energy_kj_per_mol": -72.1}
{"distance_angstrom": 2.31, "interaction_energy_kj_per_mol": -68.5}
{"distance_angstrom": 2.51, "interaction_energy_kj_per_mol": -61.0}
{"distance_angstrom": 2.81, "interaction_energy_kj_per_mol": -48.2}
{"distance_angstrom": 3.11, "interaction_energy_kj_per_mol": -37.0}
{"distance_angstrom": 3.61, "interaction_energy_kj_per_mol": -23.5}
{"distance_angstrom": 4.11, "interaction_energy_kj_per_mol": -15.4}
{"distance_angstrom": 5.11, "interaction_energy_kj_per_mol": -7.4}
{"distance_angstrom": 6.11, "interaction_energy_kj_per_mol": -3.9}
{"distance_angstrom": 8.11, "interaction_energy_kj_per_mol": -1.6}